## Computed reaction thermochemistry (isolated molecules, 298.15 K, machine-learned potential, ±0.7 kcal/mol)

reaction: ΔH (kcal/mol)
CS(=O)(=O)C1COC(C#N)C1 + ClCl (chlorine) → N#CC1CC(S(=O)(=O)CCl)CO1 + Cl (hydrogen chloride): -22.6
CS(=O)(=O)C1COC(C#N)C1 + C (methane) → C#N (hydrogen cyanide) + CC1CC(S(C)(=O)=O)CO1: 2.3
Cc1ccc(C2C3C=CC=CC32)cc1 + ClCl (chlorine) → Cc1ccc(C2C3C=CC=CC32)cc1Cl + Cl (hydrogen chloride): -30.6
Cc1ccc(C2C3C=CC=CC32)cc1 + [H][H] (hydrogen) → Cc1ccc(CC2C=CC=CC2)cc1: -28.6